## Geometry of C[P@@](CN)N(C(=O)[C@@H]1CO[C@H]([Si](C)(C)C)C1)c1nnn[nH]1, C11H23N6O2PSi, calculated (isolated molecules, Å, at the energy minimum)

Rotational constants (GHz): 0.548, 0.124, 0.111

44
C[P@@](CN)N(C(=O)[C@@H]1CO[C@H]([Si](C)(C)C)C1)c1nnn[nH]1 C11H23N6O2PSi
C 0.655 -1.186 1.179
C -1.289 -0.651 -0.167
Si -0.833 -1.808 3.599
N 0.741 1.269 -1.739
O 1.219 1.459 0.482
H 1.187 2.216 -5.159
H 0.501 -3.888 3.853
N 1.684 3.421 -1.054
N 1.910 4.330 -2.939
H 1.531 -2.460 3.982
H -0.883 2.480 -3.890
H -1.719 1.064 -4.533
H -1.651 -1.467 -0.799
H -1.475 0.562 3.811
H -0.825 -0.052 5.335
C -0.701 -0.068 4.251
H -1.751 0.280 -0.494
O -1.649 -0.865 1.182
H -0.820 -2.757 1.286
H 2.220 0.487 -3.877
C 0.266 -0.628 -0.200
H 1.011 -0.371 1.807
C -0.660 -1.755 1.716
H 0.266 0.381 4.020
C 1.249 2.544 -1.971
H 1.739 3.275 -0.059
H -2.577 -3.567 3.652
C -2.489 -2.547 4.029
N 1.381 3.097 -3.160
H -2.064 1.595 -2.879
H 1.242 -0.662 -4.777
P -0.032 0.331 -3.036
H -2.639 -2.576 5.109
N 0.984 1.274 -5.469
H -3.295 -1.957 3.591
H 1.437 -1.939 1.107
H 0.613 -1.273 -1.002
C 1.253 0.354 -4.379
C 0.557 -2.873 4.251
H 0.517 -2.943 5.339
H 1.583 1.062 -6.255
C 0.791 0.773 -0.428
N 2.098 4.534 -1.684
C -1.286 1.505 -3.636